# Geometry and vibrations, calculated (isolated molecules, Å, at the energy minimum)

## CC(C)(C)/C=C(\O)Cc1cccs1, C11H16OS

Vibrational wavenumbers, cm⁻¹: 28, 34, 48, 98, 138, 163, 230, 247, 269, 274, 293, 310, 326, 358, 392, 396, 440, 447, 498, 571, 586, 594, 677, 714, 720, 763, 786, 808, 846, 870, 898, 915, 935, 948, 954, 965, 996, 1058, 1058, 1060, 1098, 1147, 1172, 1217, 1248, 1255, 1279, 1296, 1312, 1341, 1386, 1396, 1396, 1401, 1429, 1471, 1483, 1484, 1494, 1496, 1508, 1512, 1528, 1576, 1750, 3022, 3026, 3030, 3037, 3096, 3098, 3100, 3105, 3107, 3129, 3133, 3166, 3203, 3224, 3254, 3771
Zero-point energy: 6.688 eV
Entropy at 298.15 K (vibrations below 60 cm^-1 counted as 60): 489.8 J/(mol K)
Rotational constants (GHz): 1.661, 0.339, 0.322

29
CC(C)(C)/C=C(\O)Cc1cccs1
H 2.815 -2.206 0.637
C -4.061 -0.128 1.918
H 1.735 -1.282 1.690
C -2.497 0.872 0.281
H -0.929 2.330 0.094
H 1.693 -1.167 -2.074
C -4.605 -0.042 0.670
C 1.073 0.676 -0.108
C 2.243 -0.282 -0.167
H 1.257 1.666 0.290
C 3.467 0.416 0.424
C -1.294 1.439 -0.414
H 3.712 1.317 -0.140
C 2.547 -0.673 -1.616
H -1.603 1.731 -1.421
C 1.949 -1.541 0.653
H 3.290 0.701 1.462
H 1.093 -2.078 0.249
H -4.514 -0.514 2.816
C -3.702 0.530 -0.270
H -1.487 -0.855 -1.011
O -0.530 -0.764 -1.070
H 2.791 0.211 -2.208
H 3.401 -1.352 -1.649
S -2.459 0.477 1.956
H -3.936 0.701 -1.312
H 4.333 -0.247 0.397
C -0.179 0.435 -0.506
H -5.604 -0.371 0.431

## CC(C)(C)C/C(O)=C/[C@H]1CO1, C9H16O2

Vibrational wavenumbers, cm⁻¹: 25, 58, 70, 122, 188, 224, 251, 261, 280, 295, 312, 364, 393, 408, 416, 444, 506, 616, 726, 750, 774, 781, 798, 868, 908, 911, 939, 953, 956, 963, 977, 1053, 1057, 1082, 1107, 1161, 1178, 1181, 1197, 1241, 1280, 1281, 1317, 1354, 1388, 1401, 1406, 1428, 1431, 1451, 1477, 1485, 1490, 1492, 1511, 1512, 1522, 1524, 1727, 3022, 3024, 3031, 3036, 3087, 3095, 3100, 3100, 3105, 3113, 3118, 3126, 3138, 3198, 3220, 3594
Zero-point energy: 6.471 eV
Entropy at 298.15 K (vibrations below 60 cm^-1 counted as 60): 453.3 J/(mol K)
Rotational constants (GHz): 2.592, 0.544, 0.520

27
CC(C)(C)C/C(O)=C/[C@H]1CO1
C -0.799 -0.531 -0.616
H 1.077 2.018 -1.108
C -0.532 -1.055 1.833
C -1.456 -0.452 0.779
C 3.344 1.077 -2.158
H -1.014 -1.038 2.811
H 3.769 0.171 -0.223
C -1.792 0.988 1.157
H -3.439 -0.846 -0.012
H -1.519 -0.181 -1.360
C 0.457 0.260 -0.797
H 1.767 -1.324 -0.474
C -2.747 -1.267 0.719
H -2.326 1.005 2.109
H 0.402 -0.499 1.903
H -2.425 1.454 0.401
H 2.656 1.005 -2.990
H -0.894 1.594 1.256
O 0.216 1.570 -1.060
H -2.545 -2.302 0.439
O 2.882 1.892 -1.070
H -0.585 -1.580 -0.831
C 2.959 0.460 -0.883
C 1.688 -0.271 -0.704
H -3.242 -1.270 1.690
H -0.292 -2.093 1.593
H 4.389 1.215 -2.401

## CC(C)(C)C/C(O)=C/F, C7H13FO

Vibrational wavenumbers, cm⁻¹: 18, 84, 147, 219, 248, 271, 283, 287, 301, 320, 378, 390, 416, 451, 483, 588, 711, 724, 769, 898, 912, 946, 954, 960, 964, 1054, 1058, 1106, 1177, 1211, 1242, 1284, 1316, 1339, 1364, 1402, 1406, 1418, 1433, 1472, 1486, 1491, 1491, 1511, 1513, 1523, 1755, 3022, 3025, 3030, 3034, 3081, 3097, 3100, 3101, 3106, 3113, 3132, 3269, 3799
Zero-point energy: 5.188 eV
Entropy at 298.15 K (vibrations below 60 cm^-1 counted as 60): 414.1 J/(mol K)
Rotational constants (GHz): 2.956, 0.899, 0.830

22
CC(C)(C)C/C(O)=C/F
H -1.584 -1.097 -0.013
H -0.938 -1.871 -1.462
H 1.479 1.089 0.489
H 1.309 -1.216 -2.377
H -0.577 0.384 -2.562
H -0.222 -2.212 0.115
H 0.322 1.648 -1.717
C 0.744 0.298 0.657
H -1.269 1.167 -1.137
O -0.805 2.074 1.153
H 2.048 -1.565 -0.812
C -0.669 -1.430 -0.502
C -0.347 0.798 -1.579
H -1.481 2.338 1.787
H 1.247 -0.497 1.211
C 1.560 -0.790 -1.405
H 2.276 0.017 -1.565
C -0.333 0.851 1.526
H -0.479 -0.738 2.969
C 0.304 -0.273 -0.707
F -1.783 0.805 3.333
C -0.800 0.220 2.601

## CC(C)(C)C/C(O)=C\OC(F)(F)F, C8H13F3O2

Vibrational wavenumbers, cm⁻¹: 26, 31, 52, 76, 118, 183, 205, 235, 273, 288, 294, 329, 341, 371, 383, 402, 404, 434, 446, 484, 535, 606, 626, 678, 695, 769, 779, 878, 901, 916, 946, 954, 963, 964, 1056, 1064, 1150, 1172, 1208, 1239, 1243, 1258, 1282, 1285, 1313, 1338, 1353, 1403, 1407, 1431, 1437, 1480, 1486, 1490, 1492, 1512, 1513, 1522, 1740, 3024, 3028, 3033, 3047, 3101, 3102, 3104, 3109, 3109, 3111, 3122, 3196, 3816
Zero-point energy: 5.664 eV
Entropy at 298.15 K (vibrations below 60 cm^-1 counted as 60): 491.8 J/(mol K)
Rotational constants (GHz): 1.348, 0.436, 0.383

26
CC(C)(C)C/C(O)=C\OC(F)(F)F
O -0.960 -0.677 2.106
C 1.835 0.601 -1.518
H 1.378 -1.271 0.458
C -0.452 0.645 -0.426
C -0.114 -0.535 -2.569
C -2.178 -0.594 2.673
C -0.247 0.525 2.076
H 2.371 0.830 -0.599
H 2.497 0.020 -2.162
O 0.777 2.247 0.844
H 1.589 -2.081 -1.096
C 0.559 -0.189 -1.242
F -2.125 -0.136 3.927
H -1.025 -1.112 -2.407
C 0.020 1.113 0.909
H -0.375 0.369 -3.121
H 0.099 0.883 3.035
H 0.556 -1.129 -3.191
F -3.000 0.212 2.000
H -1.355 0.052 -0.286
H 1.612 1.544 -2.019
F -2.702 -1.805 2.691
C 0.902 -1.478 -0.500
H -0.721 1.534 -1.002
H 1.053 2.502 1.728
H 0.006 -2.070 -0.308